Car of single atoms of C and N, C12N14, computed

Start (Å):
N (-4.73, -0.02, 0.09); N (-3.29, 0.00, 0.07); N (-2.05, -0.06, 0.00); N (-0.60, -0.03, -0.11); N (0.89, -0.12, -0.05); N (2.20, -0.06, -0.10); C (3.51, 0.08, 0.04); C (4.70, 0.18, -0.07); N (4.64, 1.69, -0.01); C (3.50, 1.94, -0.02); C (2.10, 2.04, -0.04); N (1.73, 3.33, -0.06); N (0.56, 3.75, -0.07); C (-0.83, 3.79, 0.02); C (-1.92, 3.47, -0.09); C (-2.62, 2.13, -0.12); N (-3.80, 1.93, 0.02); N (-4.54, 1.41, 0.09); N (-1.54, -1.34, 0.04); N (-4.13, -1.36, 0.05); C (-3.45, -2.46, 0.06); C (-2.28, -2.56, -0.03); C (4.11, -1.43, 0.02); C (1.50, -1.40, 0.02); N (2.23, -2.67, 0.09); C (3.55, -2.58, -0.02)

Relaxed: C10N11 and C2N3
Energy released: 48.6 eV, ±2%

Relaxed positions (Å):
N (-4.91, 3.70, -0.26); N (-3.87, 3.28, -0.88); N (-3.10, 2.78, -1.52); N (0.74, -1.21, -2.03); N (0.93, -5.69, -0.34); N (1.28, -3.25, 0.04); C (2.50, -2.85, 0.48); C (2.54, -1.44, 0.63); N (2.51, -0.28, 0.70); C (2.38, 1.01, 0.77); C (2.15, 2.20, 0.80); N (2.01, 3.52, 0.86); N (0.80, 3.91, 0.71); C (-0.24, 4.41, 0.59); C (-1.48, 4.92, 0.45); C (-2.65, 5.21, 0.26); N (-3.87, 5.72, 0.20); N (-4.93, 5.05, 0.04); N (-0.36, -1.23, -1.73); N (-3.08, 0.19, -0.21); C (-2.35, -0.53, -0.78); C (-1.61, -1.45, -1.51); C (3.65, -3.49, 0.80); C (1.13, -4.56, -0.15); N (5.01, -5.60, 1.00); C (4.32, -4.65, 0.89)

Heated to 2200 K, 1.5 ps at each temperature: C7N5, C3N2, C2N and 3 N2


Fish of single atoms of Si, Si15

Start (Å):
Si 6.30 0.03 0.07
Si 4.36 1.00 0.04
Si 2.34 1.96 -0.01
Si 0.26 3.09 -0.03
Si -1.48 1.95 -0.02
Si -3.07 0.44 -0.03
Si -4.81 -0.92 0.06
Si -6.35 -2.18 0.05
Si -6.31 -0.09 0.01
Si -6.14 2.19 -0.09
Si -4.84 0.99 -0.09
Si -1.42 -1.96 0.10
Si 0.32 -3.00 0.09
Si 2.38 -2.03 -0.02
Si 4.36 -1.03 0.01

Relaxed: Si15
Energy released: 25.1 eV, ±2%


Spiral of single atoms of S and Zn, Zn14S15

Start (Å):
S (-0.71, 1.41, 0.04); Zn (-2.42, -0.02, 0.02); S (-1.92, -2.37, -0.09); Zn (0.19, -3.57, -0.04); S (2.63, -3.14, 0.04); Zn (4.44, -1.52, -0.04); S (4.80, 0.94, -0.03); Zn (4.07, 3.29, 0.11); S (2.29, 5.12, -0.00); Zn (-0.02, 5.90, 0.03); S (-2.41, 5.77, -0.08); Zn (-4.61, 4.62, 0.01); S (-6.18, 2.75, -0.14); Zn (-7.05, 0.53, 0.06); S (-7.12, -1.94, 0.00); Zn (-6.38, -4.26, -0.06); S (-4.90, -6.26, -0.07); Zn (-2.74, -7.57, -0.02); S (-0.40, -8.28, -0.07); Zn (2.07, -8.35, 0.10); S (4.51, -7.57, -0.05); Zn (6.36, -6.13, -0.06); S (8.20, -4.40, -0.03); Zn (9.19, -2.02, -0.02); S (9.54, 0.45, -0.00); Zn (9.32, 2.89, 0.08); S (8.62, 5.11, 0.01); Zn (7.15, 7.27, -0.04); S (5.30, 9.00, -0.02)

Relaxed: Zn14S15
Energy released: 830 kcal/mol, ±2%

Relaxed positions (Å):
S 1.23 1.69 -2.08
Zn -0.42 0.18 -2.15
S -1.07 -1.73 -1.19
Zn 0.53 -3.30 -1.43
S 2.45 -3.70 -2.54
Zn 3.71 -2.19 -1.47
S 2.94 -0.96 0.26
Zn 2.29 1.22 -0.04
S 1.11 1.66 2.06
Zn -0.95 2.13 1.46
S -1.24 4.11 0.23
Zn -0.61 2.91 -1.59
S -2.29 1.61 -2.65
Zn -2.92 1.01 -0.68
S -2.68 0.61 1.42
Zn -1.22 -1.22 1.09
S -0.55 -2.36 2.84
Zn 0.08 -3.93 1.56
S 0.36 -5.24 -0.14
Zn 2.60 -5.21 -0.72
S 4.35 -6.10 0.28
Zn 5.42 -4.35 -0.27
S 5.98 -2.38 -0.97
Zn 5.21 -0.98 0.75
S 6.31 0.31 2.16
Zn 5.05 1.85 1.43
S 3.82 3.11 0.18
Zn 1.88 3.65 1.25
S 0.47 5.26 0.61


Stick-man of single atoms of C, H and S, C6H6S7

Start (Å):
S 1.38 0.09 -0.06
H 0.64 1.07 0.01
C -0.74 1.12 0.00
S -1.32 0.05 0.02
H -0.77 -1.22 0.04
C 0.62 -1.21 0.05
S 0.03 -2.81 -0.02
H -0.01 -4.15 -0.01
C -0.00 -5.54 -0.10
S -3.23 -1.92 0.08
H -1.97 -2.25 0.04
C 1.91 -2.50 0.01
S 3.30 -2.25 0.00
H -2.33 -9.37 0.06
C -1.70 -8.18 -0.09
S -1.01 -7.19 0.09
H 1.03 -7.05 0.07
C 1.66 -8.14 0.05
S 2.33 -9.26 0.04

Relaxed: C3H3S2, C2S3, CH2S and HS
Energy released: 31.8 eV, ±2%

Heated to 2200 K, 1.5 ps at each temperature: C3H3S2, CH3S2 and C2S3


Table of single atoms of C and F, C18F4

Start (Å):
C -2.78 -1.97 -0.02
C -1.46 -1.97 -0.01
C -0.17 -1.96 -0.18
C 1.34 -1.83 -0.03
C 2.69 -1.92 0.09
C 2.96 -0.75 0.08
C 2.89 0.53 -0.03
C 2.89 1.91 0.04
C 1.38 1.89 -0.05
C 0.07 1.86 -0.02
C -1.15 1.95 -0.10
C -2.55 1.85 0.10
C -2.92 0.76 0.09
C -2.85 -0.62 0.01
F -2.78 -1.76 -1.32
F -2.95 -1.83 -2.85
C -2.81 1.93 -1.35
C -2.85 1.79 -2.89
F 2.79 -1.93 -1.45
F 2.89 -1.94 -2.96
C 2.80 1.93 -1.45
C 2.83 1.99 -2.83

Relaxed: C18F3 and F
Energy released: 2824 kJ/mol, ±2%


Wheel of single atoms of O and Si, Si13O14

Start (Å):
O 5.16 0.10 -0.06
Si 4.79 1.91 0.11
O 3.73 3.30 0.02
Si 2.70 4.48 0.03
O 0.93 4.94 0.04
Si -0.91 4.96 -0.08
O -2.61 4.42 0.04
Si -3.84 3.33 -0.05
O -4.69 1.71 -0.02
Si -5.21 -0.05 0.05
O -4.76 -1.86 0.06
Si -3.94 -3.27 -0.15
O -2.64 -4.52 -0.12
Si -0.92 -5.03 -0.13
O 0.86 -4.99 -0.06
Si 2.64 -4.48 0.02
O 3.90 -3.29 0.01
Si 4.65 -1.89 -0.02
O -3.39 0.05 -0.13
Si -1.80 -0.00 -0.04
O 0.00 0.01 0.03
Si 1.61 0.03 -0.04
O 3.48 0.09 0.16
Si 0.06 -3.44 0.03
O -0.01 -1.65 0.03
Si 0.01 1.87 0.10
O 0.01 3.40 -0.00

Relaxed: Si13O14
Energy released: 1019 kcal/mol, ±2%